# Bond lengths and angles of C=CC[C@@H](Br)CC[N+](=O)[O-], calculated (gas phase, atoms numbered as in the SMILES, hydrogens last)

{"bond": "C1=C2", "length_angstrom": 1.332}
{"bond": "C2-C3", "length_angstrom": 1.497}
{"bond": "C3-C4", "length_angstrom": 1.524}
{"bond": "C4-Br5", "length_angstrom": 1.967}
{"bond": "C4-C6", "length_angstrom": 1.517}
{"bond": "C6-C7", "length_angstrom": 1.509}
{"bond": "C7-N8", "length_angstrom": 1.503}
{"bond": "N8=O9", "length_angstrom": 1.219}
{"bond": "N8-O10", "length_angstrom": 1.222}

{"angle": "C1-C2-C3", "value_degrees": 123.9}
{"angle": "C2-C3-C4", "value_degrees": 114.3}
{"angle": "C3-C4-Br5", "value_degrees": 109.8}
{"angle": "C3-C4-C6", "value_degrees": 112.8}
{"angle": "Br5-C4-C6", "value_degrees": 109.8}
{"angle": "C4-C6-C7", "value_degrees": 114.9}
{"angle": "C6-C7-N8", "value_degrees": 112.9}
{"angle": "C7-N8-O9", "value_degrees": 116.3}
{"angle": "C7-N8-O10", "value_degrees": 118.4}
{"angle": "O9-N8-O10", "value_degrees": 125.2}